## Conformers (calculated, isolated molecules, atoms numbered as in the SMILES, hydrogens last, from a machine-learned potential, ±0.1 kcal/mol)

### O=C(Cc1cccs1)OCCc1ccccc1

conformer,shape,ΔE (kcal/mol)
1,O1-C2-C3-C4 -66°; C2-C3-C4-C5 50°; O1-C2-O9-C10 6°; C2-O9-C10-C11 110°; O9-C10-C11-C12 -61°,0.00
2,O1-C2-C3-C4 -73°; C2-C3-C4-C5 54°; O1-C2-O9-C10 5°; C2-O9-C10-C11 111°; O9-C10-C11-C12 -60°,0.01
3,O1-C2-C3-C4 89°; C2-C3-C4-C5 89°; O1-C2-O9-C10 -6°; C2-O9-C10-C11 -126°; O9-C10-C11-C12 58°,0.51
4,O1-C2-C3-C4 -94°; C2-C3-C4-C5 66°; O1-C2-O9-C10 5°; C2-O9-C10-C11 81°; O9-C10-C11-C12 -178°,0.90
5,O1-C2-C3-C4 97°; C2-C3-C4-C5 -81°; O1-C2-O9-C10 -3°; C2-O9-C10-C11 83°; O9-C10-C11-C12 -179°,1.14

### O=C(Cc1ccncc1)OCBr

conformer,shape,ΔE (kcal/mol)
1,O1-C2-C3-C4 95°; C2-C3-C4-C5 91°; O1-C2-O10-C11 -7°; C2-O10-C11-Br12 -84°,0.00
2,O1-C2-C3-C4 86°; C2-C3-C4-C5 -71°; O1-C2-O10-C11 -5°; C2-O10-C11-Br12 -85°,0.06
3,O1-C2-C3-C4 101°; C2-C3-C4-C5 -82°; O1-C2-O10-C11 1°; C2-O10-C11-Br12 86°,0.12
4,O1-C2-C3-C4 5°; C2-C3-C4-C5 94°; O1-C2-O10-C11 -4°; C2-O10-C11-Br12 -84°,0.52
5,O1-C2-C3-C4 94°; C2-C3-C4-C5 96°; O1-C2-O10-C11 -2°; C2-O10-C11-Br12 179°,1.99

### O=C(Cc1ccncc1)OC[N+](=O)[O-]

conformer,shape,ΔE (kcal/mol)
1,O1-C2-C3-C4 14°; C2-C3-C4-C5 114°; O1-C2-O10-C11 8°; C2-O10-C11-N12 79°; O10-C11-N12-O13 -7°,0.00
2,O1-C2-C3-C4 6°; C2-C3-C4-C5 -63°; O1-C2-O10-C11 8°; C2-O10-C11-N12 78°; O10-C11-N12-O13 -5°,0.02
3,O1-C2-C3-C4 101°; C2-C3-C4-C5 -71°; O1-C2-O10-C11 3°; C2-O10-C11-N12 80°; O10-C11-N12-O13 -2°,0.04
4,O1-C2-C3-C4 103°; C2-C3-C4-C5 129°; O1-C2-O10-C11 -4°; C2-O10-C11-N12 -78°; O10-C11-N12-O13 -177°,0.19

### O=C(O)CC(=O)OCC(F)(F)F

conformer,shape,ΔE (kcal/mol)
1,O1-C2-O3-H13 0°; O1-C2-C4-C5 -4°; C2-C4-C5-O6 99°; C4-C5-O7-C8 176°; C5-O7-C8-C9 172°,0.00
2,O1-C2-O3-H13 0°; O1-C2-C4-C5 0°; C2-C4-C5-O6 99°; C4-C5-O7-C8 177°; C5-O7-C8-C9 105°,0.08
3,O1-C2-O3-H13 -180°; O1-C2-C4-C5 180°; C2-C4-C5-O6 -1°; C4-C5-O7-C8 -180°; C5-O7-C8-C9 180°; hydrogen bond O3-H···O6 1.77 Å,0.79
4,O1-C2-O3-H13 179°; O1-C2-C4-C5 -177°; C2-C4-C5-O6 -3°; C4-C5-O7-C8 -178°; C5-O7-C8-C9 102°; hydrogen bond O3-H···O6 1.78 Å,0.88